Bond strengths (computed, isolated molecules, 298.15 K, ±3 kJ/mol)

**COc1ccc2ccc(C(=O)O)cc2n1**

{"bond": "C-O", "radicals_formed": "[CH3] + [O]c1ccc2ccc(C(=O)O)cc2n1", "bond_dissociation_enthalpy_kj_per_mol": 316}
{"bond": "C-O", "radicals_formed": "C[O] + O=C(O)c1ccc2cc[c]nc2c1", "bond_dissociation_enthalpy_kj_per_mol": 442}
{"bond": "C-C", "radicals_formed": "COc1ccc2cc[c]cc2n1 + O=[C]O", "bond_dissociation_enthalpy_kj_per_mol": 447}
{"bond": "C-O", "radicals_formed": "COc1ccc2ccc([C]=O)cc2n1 + [OH]", "bond_dissociation_enthalpy_kj_per_mol": 458}
{"bond": "C-H", "radicals_formed": "[CH2]Oc1ccc2ccc(C(=O)O)cc2n1 + [H]", "bond_dissociation_enthalpy_kj_per_mol": 413}
{"bond": "C-H", "radicals_formed": "COc1[c]cc2ccc(C(=O)O)cc2n1 + [H]", "bond_dissociation_enthalpy_kj_per_mol": 480}
{"bond": "C-H", "radicals_formed": "COc1c[c]c2ccc(C(=O)O)cc2n1 + [H]", "bond_dissociation_enthalpy_kj_per_mol": 473}
{"bond": "C-H", "radicals_formed": "COc1ccc2[c]cc(C(=O)O)cc2n1 + [H]", "bond_dissociation_enthalpy_kj_per_mol": 473}
{"bond": "C-H", "radicals_formed": "COc1ccc2c[c]c(C(=O)O)cc2n1 + [H]", "bond_dissociation_enthalpy_kj_per_mol": 480}
{"bond": "O-H", "radicals_formed": "COc1ccc2ccc(C([O])=O)cc2n1 + [H]", "bond_dissociation_enthalpy_kj_per_mol": 458}
{"bond": "C-H", "radicals_formed": "COc1ccc2ccc(C(=O)O)[c]c2n1 + [H]", "bond_dissociation_enthalpy_kj_per_mol": 485}

**COc1ccc2ccc(C(C)(C)C)cc2n1**

{"bond": "C-O", "radicals_formed": "[CH3] + CC(C)(C)c1ccc2ccc([O])nc2c1", "bond_dissociation_enthalpy_kj_per_mol": 309}
{"bond": "C-O", "radicals_formed": "C[O] + CC(C)(C)c1ccc2cc[c]nc2c1", "bond_dissociation_enthalpy_kj_per_mol": 438}
{"bond": "C-C", "radicals_formed": "COc1ccc2cc[c]cc2n1 + C[C](C)C", "bond_dissociation_enthalpy_kj_per_mol": 414}
{"bond": "C-C", "radicals_formed": "COc1ccc2ccc([C](C)C)cc2n1 + [CH3]", "bond_dissociation_enthalpy_kj_per_mol": 316}
{"bond": "C-H", "radicals_formed": "[CH2]Oc1ccc2ccc(C(C)(C)C)cc2n1 + [H]", "bond_dissociation_enthalpy_kj_per_mol": 412}
{"bond": "C-H", "radicals_formed": "COc1[c]cc2ccc(C(C)(C)C)cc2n1 + [H]", "bond_dissociation_enthalpy_kj_per_mol": 479}
{"bond": "C-H", "radicals_formed": "COc1c[c]c2ccc(C(C)(C)C)cc2n1 + [H]", "bond_dissociation_enthalpy_kj_per_mol": 472}
{"bond": "C-H", "radicals_formed": "COc1ccc2[c]cc(C(C)(C)C)cc2n1 + [H]", "bond_dissociation_enthalpy_kj_per_mol": 471}
{"bond": "C-H", "radicals_formed": "COc1ccc2c[c]c(C(C)(C)C)cc2n1 + [H]", "bond_dissociation_enthalpy_kj_per_mol": 468}
{"bond": "C-H", "radicals_formed": "[CH2]C(C)(C)c1ccc2ccc(OC)nc2c1 + [H]", "bond_dissociation_enthalpy_kj_per_mol": 427}
{"bond": "C-H", "radicals_formed": "COc1ccc2ccc(C(C)(C)C)[c]c2n1 + [H]", "bond_dissociation_enthalpy_kj_per_mol": 475}